Computed reaction thermochemistry (isolated molecules, 298.15 K, ±0.6 kcal/mol)

reaction: type | reaction enthalpy (kcal/mol) | Gibbs energy of reaction (kcal/mol)
NC(=O)CC(=O)NCO = NC(=O)CC(=O)NC=O + hydrogen, [H][H]: loss of hydrogen from the alcohol | 11.0 | 2.3
CC(=O)CC1CSCS1 + methane, C = acetone, CC(C)=O + CC1CSCS1: exchange of groups with methane | 3.7 | 1.5
CN(CCCO)[N+](=O)[O-] + chlorine, ClCl = CN(C(Cl)CCO)[N+](=O)[O-] + hydrogen chloride, Cl: chlorination of a saturated carbon | -29.0 | -28.4
CS(=O)(=O)N1CC1Cl + chlorine, ClCl = O=S(=O)(CCl)N1CC1Cl + hydrogen chloride, Cl: chlorination of a saturated carbon | -22.0 | -21.4
CC=NCC=O + methylamine, CN = CC=NCC=NC + water, O: imine formation with methylamine | -5.3 | -3.8
C=C(C)C=C(O)CC + methane, C = C=C(C)C=CO + propane, CCC: exchange of groups with methane | 7.2 | 5.8